# Electron affinities of radicals, computed (gas phase, 298.15 K, machine-learned potential, ±0.5 kcal/mol)

radical,anion,electron affinity (kcal/mol)
[O]CC#CCCc1ccccc1,[O-]CC#CCCc1ccccc1,52.8